# Calculated tautomeric equilibria (isolated molecules, 298.15 K, from a machine-learned potential, ±1.5 kJ/mol)

| tautomer A | tautomer B | ΔH (A to B) (kJ/mol) | ΔG (A to B) (kJ/mol) |
| --- | --- | --- | --- |
| CSCC(Cl)[N+](=O)[O-] | CSCC(Cl)=[N+]([O-])O | 49.4 | 48.9 |
| C=CCNC=CC(F)F | C=CCN=CCC(F)F | -8.0 | -8.3 |
| O=C(CS)NO | ONC(O)C=S | 107.0 | 108.8 |
| O=C(CS)NO | O=NC(O)CS | 102.6 | 103.0 |
| O=C(CS)NO | ON=C(O)CS | 10.1 | 9.5 |
| O=C(CS)NO | ONC(O)=CS | 75.2 | 76.5 |
| O=C(CO)CC(O)F | OC=C(O)CC(O)F | 35.2 | 35.1 |
| O=C(CO)CC(O)F | O=CC(O)CC(O)F | 11.3 | 12.5 |
| O=C(CO)CC(O)F | OCC(O)=CC(O)F | 52.4 | 50.6 |
| CP(C)CC(F)C=O | CP(C)CC(F)=CO | 25.0 | 28.2 |
| Nc1cnn[nH]1 | N=c1cn[nH][nH]1 | 82.6 | 85.2 |
| Nc1cnn[nH]1 | Nc1cn[nH]n1 | -25.5 | -24.3 |
| Nc1cnn[nH]1 | Nc1c[nH]nn1 | -8.2 | -7.2 |
| CC(=O)OOCF | C=C(O)OOCF | 91.6 | 96.0 |
| CC#CCC(=O)SC | CC#CC=C(O)SC | 47.7 | 48.8 |
| C#CC(C)(C)CC=O | C#CC(C)(C)C=CO | 30.6 | 34.1 |
| CC=CC(=O)CCO | C=CCC(O)=CCO | 60.7 | 61.1 |
| CC=CC(=O)CCO | C=CC=C(O)CCO | 42.8 | 44.2 |
| CC=CC(=O)CCO | CC=CC(O)=CCO | 37.9 | 38.7 |
| CC=CC(=O)CCO | C=CCC(=O)CCO | 19.3 | 18.5 |
| C=CCC(CC=C)=NO | C=CCC(CC=C)N=O | 74.9 | 72.2 |
| CS(=O)(=O)C1COC1=O | CS(=O)(=O)C1=C(O)OC1 | 103.4 | 103.1 |